Proton affinities, calculated (gas phase, 298.15 K, from a machine-learned potential, ±0.6 kcal/mol):

Cc1cccc(C(=O)OCCl)c1:

| ion formed | atom | proton affinity (kcal/mol) |
| --- | --- | --- |
| Cc1cccc(C(=[OH+])OCCl)c1 | O | 200.1 |

Cc1cccc(C(=O)OCN(C)C)c1:

| ion formed | atom | proton affinity (kcal/mol) |
| --- | --- | --- |
| Cc1cccc(C(=O)OC[NH+](C)C)c1 | N | 228.9 |

Cc1cccc(C(=O)OCN)c1:

| ion formed | atom | proton affinity (kcal/mol) |
| --- | --- | --- |
| Cc1cccc(C(=O)OC[NH3+])c1 | N | 216.4 |

Cc1cccc(C(=O)OCO)c1:

| ion formed | atom | proton affinity (kcal/mol) |
| --- | --- | --- |
| Cc1cccc(C(=[OH+])OCO)c1 | O | 201.8 |
| Cc1cccc(C(=O)[OH+]CO)c1 | O | 183.5 |

Cc1cccc(C(=O)OCc2ccccc2)c1:

| ion formed | atom | proton affinity (kcal/mol) |
| --- | --- | --- |
| Cc1cccc(C(=[OH+])OCc2ccccc2)c1 | O | 208.1 |
| Cc1cccc(C(=O)[OH+]Cc2ccccc2)c1 | O | 189.2 |

N#CCOC(=O)c1cccc(Br)c1:

| ion formed | atom | proton affinity (kcal/mol) |
| --- | --- | --- |
| N#CCOC(=[OH+])c1cccc(Br)c1 | O | 189.6 |

N#CCOC(=O)c1cccc(C(=O)O)c1:

| ion formed | atom | proton affinity (kcal/mol) |
| --- | --- | --- |
| N#CCOC(=O)c1cccc(C(O)=[OH+])c1 | O | 192.7 |
| N#CCOC(=[OH+])c1cccc(C(=O)O)c1 | O | 191.0 |
| N#CCOC(=O)c1cccc(C(=O)[OH2+])c1 | O | 176.5 |

N#CCOC(=O)c1cccc(C=O)c1:

| ion formed | atom | proton affinity (kcal/mol) |
| --- | --- | --- |
| N#CCOC(=O)c1cccc(C=[OH+])c1 | O | 194.2 |
| N#CCOC(=[OH+])c1cccc(C=O)c1 | O | 189.5 |
| [NH+]#CCOC(=O)c1cccc(C=O)c1 | N | 183.1 |

N#CCOC(=O)c1cccc(CN)c1:

| ion formed | atom | proton affinity (kcal/mol) |
| --- | --- | --- |
| N#CCOC(=O)c1cccc(C[NH3+])c1 | N | 216.5 |
| N#CCOC(=[OH+])c1cccc(CN)c1 | O | 198.1 |

N#CCOC(=O)c1cccc(Cl)c1:

| ion formed | atom | proton affinity (kcal/mol) |
| --- | --- | --- |
| N#CCOC(=[OH+])c1cccc(Cl)c1 | O | 189.4 |

N#CCOC(=O)c1cccc(F)c1:

| ion formed | atom | proton affinity (kcal/mol) |
| --- | --- | --- |
| N#CCOC(=[OH+])c1cccc(F)c1 | O | 189.1 |

N#CCOC(=O)c1cccc(O)c1:

| ion formed | atom | proton affinity (kcal/mol) |
| --- | --- | --- |
| N#CCOC(=[OH+])c1cccc(O)c1 | O | 193.3 |
| N#CCOC(=O)c1cccc([OH2+])c1 | O | 172.1 |